A relaxed molecule, calculated positions (Å). Atoms in the order of the SMILES, hydrogens last

atom x y z
N1 4.248 -0.029 4.377
C2 3.595 0.126 3.432
C3 2.789 0.318 2.263
C4 2.611 1.601 1.740
C5 1.836 1.778 0.605
C6 1.213 0.693 -0.021
C7 0.411 0.920 -1.233
C8 -0.756 0.339 -1.548
C9 -1.504 -0.600 -0.695
C10 -2.112 -1.838 -1.272
C11 -3.033 -0.735 -0.835
C12 -3.744 0.052 -1.863
O13 -3.421 0.104 -3.030
C14 1.417 -0.588 0.504
C15 2.194 -0.779 1.637
H16 3.082 2.445 2.222
H17 1.703 2.771 0.199
H18 0.811 1.649 -1.929
H19 -1.210 0.588 -2.498
H20 -1.175 -0.667 0.332
H21 -2.099 -2.739 -0.678
H22 -2.025 -1.963 -2.342
H23 -3.562 -0.850 0.098
H24 -4.616 0.623 -1.502
H25 0.990 -1.444 0.001
H26 2.354 -1.771 2.033

Bonds of each atom but hydrogen, with their lengths:
N1: C2 1.159
C2: N1 1.159, C3 1.433
C3: C2 1.433, C4 1.397, C15 1.396
C4: C3 1.397, C5 1.386, H16 1.080
C5: C4 1.386, C6 1.399, H17 1.081
C6: C5 1.399, C7 1.471, C14 1.399
C7: C6 1.471, C8 1.341, H18 1.084
C8: C7 1.341, C9 1.473, H19 1.082
C9: C8 1.473, C10 1.495, C11 1.541, H20 1.080
C10: C9 1.495, C11 1.502, H21 1.079, H22 1.081
C11: C9 1.541, C10 1.502, C12 1.477, H23 1.079
C12: C11 1.477, O13 1.212, H24 1.103
O13: C12 1.212
C14: C6 1.399, C15 1.387, H25 1.081
C15: C3 1.396, C14 1.387, H26 1.080

Double bonds: C7=C8, C12=O13
Triple bond: N1#C2
Aromatic bonds: C3:C4, C3:C15, C4:C5, C5:C6, C6:C14, C14:C15

SMILES: N#Cc1ccc(/C=C\[C@@H]2C[C@@H]2C=O)cc1